# Reaction enthalpies from bond strengths, calculated (isolated molecules, 298.15 K, bond dissociation enthalpies in kJ/mol, from a machine-learned potential, ±2 kJ/mol)

O=C(O)CSCC1CC1 + S (hydrogen sulfide) → O=C(O)S + CSCC1CC1
Broken: C-C in O=C(O)CSCC1CC1 356.0, S-H in S (hydrogen sulfide) 380.5
Formed: C-S in O=C(O)S 326.6, C-H in CSCC1CC1 392.1
ΔH = 736.5 - 718.7 = 17.8 kJ/mol